Isomers of C6H9ClF3NO, calculated (gas phase, 298.15 K, ±0.5 kcal/mol):

isomer	ΔH relative to the lowest isomer listed (kcal/mol)
CN(/C=C/OC(F)(F)F)CCCl	48.4
CN(CCCl)C(=O)CC(F)(F)F	17.5
CC(=O)NCC[C@@H](Cl)C(F)(F)F	8.7
NC(=O)C[C@@H](Cl)CCC(F)(F)F	0.0